**Deprotonation enthalpies, computed (gas phase, 298.15 K, ±0.02 eV)**

CCC(=O)OCCO

| ion formed | atom | deprotonation enthalpy (eV) |
| --- | --- | --- |
| CCC(=O)OCC[O-] | O | 15.978 |

CCC(=O)OCCl

| ion formed | atom | deprotonation enthalpy (eV) |
| --- | --- | --- |
| C[CH-]C(=O)OCCl | C | 15.803 |

CCC(=O)OCN

| ion formed | atom | deprotonation enthalpy (eV) |
| --- | --- | --- |
| C[CH-]C(=O)OCN | C | 16.163 |

CCC(=O)OCNC(C)=O

| ion formed | atom | deprotonation enthalpy (eV) |
| --- | --- | --- |
| CCC(=O)OC[N-]C(C)=O | N | 15.367 |
| C[CH-]C(=O)OCNC(C)=O | C | 15.705 |
| [CH2-]C(=O)NCOC(=O)CC | C | 16.029 |

CCC(=O)OCO

| ion formed | atom | deprotonation enthalpy (eV) |
| --- | --- | --- |
| C[CH-]C(=O)OCO | C | 15.784 |

CCC(=O)OCOC

| ion formed | atom | deprotonation enthalpy (eV) |
| --- | --- | --- |
| C[CH-]C(=O)OCOC | C | 15.912 |

CCC(=O)OCOC(C)=O

| ion formed | atom | deprotonation enthalpy (eV) |
| --- | --- | --- |
| [CH2-]C(=O)OCOC(=O)CC | C | 15.774 |
| C[CH-]C(=O)OCOC(C)=O | C | 15.785 |